# Enthalpies of homolysis (computed, isolated molecules, 298.15 K, machine-learned potential, ±1.9 kJ/mol)

## CN(C)c1ccc2ccc(S(C)(=O)=O)nc2c1

{"bond": "C-H", "radicals_formed": "CN(C)c1ccc2c[c]c(S(C)(=O)=O)nc2c1 + [H]", "enthalpy_of_homolysis_kj_per_mol": 485.6}
{"bond": "C-H", "radicals_formed": "CN(C)c1[c]c2nc(S(C)(=O)=O)ccc2cc1 + [H]", "enthalpy_of_homolysis_kj_per_mol": 478.3}
{"bond": "C-H", "radicals_formed": "CN(C)c1c[c]c2ccc(S(C)(=O)=O)nc2c1 + [H]", "enthalpy_of_homolysis_kj_per_mol": 472.6}
{"bond": "C-H", "radicals_formed": "CN(C)c1ccc2[c]cc(S(C)(=O)=O)nc2c1 + [H]", "enthalpy_of_homolysis_kj_per_mol": 470.7}
{"bond": "C-H", "radicals_formed": "CN(C)c1[c]cc2ccc(S(C)(=O)=O)nc2c1 + [H]", "enthalpy_of_homolysis_kj_per_mol": 464.9}
{"bond": "C-H", "radicals_formed": "[CH2]S(=O)(=O)c1ccc2ccc(N(C)C)cc2n1 + [H]", "enthalpy_of_homolysis_kj_per_mol": 438.1}
{"bond": "C-N", "radicals_formed": "C[N]C + CS(=O)(=O)c1ccc2cc[c]cc2n1", "enthalpy_of_homolysis_kj_per_mol": 404.6}
{"bond": "C-H", "radicals_formed": "[CH2]N(C)c1ccc2ccc(S(C)(=O)=O)nc2c1 + [H]", "enthalpy_of_homolysis_kj_per_mol": 379.0}
{"bond": "C-S", "radicals_formed": "CN(C)c1ccc2cc[c]nc2c1 + C[S](=O)=O", "enthalpy_of_homolysis_kj_per_mol": 318.0}
{"bond": "C-S", "radicals_formed": "CN(C)c1ccc2ccc([S](=O)=O)nc2c1 + [CH3]", "enthalpy_of_homolysis_kj_per_mol": 303.0}
{"bond": "C-N", "radicals_formed": "[CH3] + C[N]c1ccc2ccc(S(C)(=O)=O)nc2c1", "enthalpy_of_homolysis_kj_per_mol": 297.1}

## CP(C)CS(=O)(=O)O

{"bond": "O-H", "radicals_formed": "CP(C)CS([O])(=O)=O + [H]", "enthalpy_of_homolysis_kj_per_mol": 456.6}
{"bond": "C-H", "radicals_formed": "[CH2]P(C)CS(=O)(=O)O + [H]", "enthalpy_of_homolysis_kj_per_mol": 410.4}
{"bond": "C-H", "radicals_formed": "CP(C)[CH]S(=O)(=O)O + [H]", "enthalpy_of_homolysis_kj_per_mol": 399.8}
{"bond": "O-S", "radicals_formed": "CP(C)C[S](=O)=O + [OH]", "enthalpy_of_homolysis_kj_per_mol": 368.0}
{"bond": "C-P", "radicals_formed": "C[P]C + [CH2]S(=O)(=O)O", "enthalpy_of_homolysis_kj_per_mol": 324.4}
{"bond": "C-P", "radicals_formed": "[CH3] + C[P]CS(=O)(=O)O", "enthalpy_of_homolysis_kj_per_mol": 315.3}
{"bond": "C-S", "radicals_formed": "[CH2]P(C)C + O=[S](=O)O", "enthalpy_of_homolysis_kj_per_mol": 313.7}

## COCc1ncno1

{"bond": "C-H", "radicals_formed": "COCc1n[c]no1 + [H]", "enthalpy_of_homolysis_kj_per_mol": 497.7}
{"bond": "C-C", "radicals_formed": "[CH2]OC + [c]1ncno1", "enthalpy_of_homolysis_kj_per_mol": 447.9}
{"bond": "C-H", "radicals_formed": "[CH2]OCc1ncno1 + [H]", "enthalpy_of_homolysis_kj_per_mol": 407.1}
{"bond": "C-O", "radicals_formed": "[CH3] + [O]Cc1ncno1", "enthalpy_of_homolysis_kj_per_mol": 356.9}
{"bond": "C-H", "radicals_formed": "CO[CH]c1ncno1 + [H]", "enthalpy_of_homolysis_kj_per_mol": 354.5}
{"bond": "C-O", "radicals_formed": "C[O] + [CH2]c1ncno1", "enthalpy_of_homolysis_kj_per_mol": 306.0}